Computed electron affinities of radicals (gas phase, 298.15 K, ±2 kJ/mol)

radical,anion,electron affinity (kJ/mol)
N[C]1CC(O)OC1=O,N[C-]1CC(O)OC1=O,128.9
C1CCC2[N]OCC2C1,C1CCC2[N-]OCC2C1,30.3
C=CC(C)[CH]C(=O)OC,C=CC(C)[CH-]C(=O)OC,166.8
[O]OCc1ccncc1,[O-]OCc1ccncc1,173.1
CSC1CCC([O])C1,CSC1CCC([O-])C1,218.8